Electron affinities of radicals, computed (gas phase, 298.15 K, ±0.6 kcal/mol)

radical: anion; electron affinity (kcal/mol)
- C=CC(OCC=CB([O])O)C1CO1: C=CC(OCC=CB([O-])O)C1CO1; 75.3
- C=CC(OCC=CB([O])O)[N+](=O)[O-]: C=CC(OCC=CB([O-])O)[N+](=O)[O-]; 81.3